Computed reaction enthalpies from bond strengths (gas phase, 298.15 K, bond dissociation enthalpies in kJ/mol, ±2 kJ/mol):

C=CCSCC(=O)OC + Cl → C=CCSCC(=O)OCCl + [H][H]
Broken: C-H in C=CCSCC(=O)OC 421.0, Cl-H in Cl 431.1
Formed: C-Cl in C=CCSCC(=O)OCCl 342.6, H-H in [H][H] 435.4
ΔH = 852.1 - 778.0 = 74.1 kJ/mol

C=CCSCS + CCl → C=CCSC + SCCl
Broken: S-C in C=CCSCS 291.1, C-Cl in CCl 349.7
Formed: S-C in C=CCSC 313.0, C-Cl in SCCl 318.0
ΔH = 640.8 - 631.0 = 9.8 kJ/mol